## Calculated conformers (gas phase, atoms numbered as in the SMILES, hydrogens last, ±0.4 kJ/mol)

### COC(=O)c1csnc1C#N

conformer: shape, energy above the lowest (kJ/mol)
1: C1-O2-C3-O4 0°; O2-C3-C5-C6 179°, 0.00
2: C1-O2-C3-O4 0°; O2-C3-C5-C6 1°, 3.54

### CC(=O)C(=O)C(=O)C(F)(F)F

1: C1-C2-C4-O5 25°; C2-C4-C6-O7 53°; C4-C6-C8-F9 161°, 0.00
2: C1-C2-C4-O5 -1°; C2-C4-C6-O7 107°; C4-C6-C8-F9 121°, 1.65

### N=C(S)Cc1ccc(C(F)(F)F)cc1

1: N1-C2-S3-H16 169°; N1-C2-C4-C5 -118°; C2-C4-C5-C6 60°; C7-C8-C9-F10 154°, 0.00
2: N1-C2-S3-H16 0°; N1-C2-C4-C5 0°; C2-C4-C5-C6 89°; C7-C8-C9-F10 -38°, 1.56
3: N1-C2-S3-H16 -2°; N1-C2-C4-C5 103°; C2-C4-C5-C6 114°; C7-C8-C9-F10 24°, 2.59
4: N1-C2-S3-H16 -3°; N1-C2-C4-C5 99°; C2-C4-C5-C6 111°; C7-C8-C9-F10 156°, 2.72
5: N1-C2-S3-H16 1°; N1-C2-C4-C5 -62°; C2-C4-C5-C6 102°; C7-C8-C9-F10 7°, 8.61

### C[Si](C)(C)/C=C\[C@@H]1C[C@H]1Cl

1: C1-Si2-C5-C6 43°; C5-C6-C7-C8 149°, 0.00
2: C1-Si2-C5-C6 -38°; C5-C6-C7-C8 -76°, 3.89
3: C1-Si2-C5-C6 91°; C5-C6-C7-C8 -63°, 3.97

### O=[N+]([O-])[C@@H]1[C@@H](Cl)C[C@H](F)[C@]1([N+](=O)[O-])S(=O)(=O)CS

1: O1-N2-C4-C5 7°; C8-C10-N11-O12 60°; C8-C10-S14-O15 -49°; C10-S14-C17-S18 178°; S14-C17-S18-H26 -70°, 0.00
2: O1-N2-C4-C5 6°; C8-C10-N11-O12 60°; C8-C10-S14-O15 -172°; C10-S14-C17-S18 -168°; S14-C17-S18-H26 69°, 0.15
3: O1-N2-C4-C5 59°; C8-C10-N11-O12 165°; C8-C10-S14-O15 73°; C10-S14-C17-S18 -172°; S14-C17-S18-H26 71°, 8.32
4: O1-N2-C4-C5 42°; C8-C10-N11-O12 -31°; C8-C10-S14-O15 -39°; C10-S14-C17-S18 83°; S14-C17-S18-H26 60°, 12.08

### O=[N+]([O-])[C@@H]1[C@H](Cl)C[C@@H](F)[C@]1([N+](=O)[O-])S(=O)(=O)CS

1: O1-N2-C4-C5 -53°; C8-C10-N11-O12 119°; C8-C10-S14-O15 30°; C10-S14-C17-S18 168°; S14-C17-S18-H26 -69°, 0.00
2: O1-N2-C4-C5 53°; C8-C10-N11-O12 94°; C8-C10-S14-O15 -92°; C10-S14-C17-S18 50°; S14-C17-S18-H26 58°, 6.95
3: O1-N2-C4-C5 54°; C8-C10-N11-O12 110°; C8-C10-S14-O15 -71°; C10-S14-C17-S18 -78°; S14-C17-S18-H26 -60°, 7.04
4: O1-N2-C4-C5 41°; C8-C10-N11-O12 -167°; C8-C10-S14-O15 76°; C10-S14-C17-S18 168°; S14-C17-S18-H26 -68°, 8.94